Computed bond dissociation enthalpy by substituent (gas phase, 298.15 K, ±0.5 kcal/mol)

substituent: molecule | product | bond dissociation enthalpy (kcal/mol)
- carbamoyl: CCc1cccc(C(=O)OCC(N)=O)c1 | CCc1cc[c]c(C(=O)OCC(N)=O)c1 + [H] | 113.0
- aminomethyl: CCc1cccc(C(=O)OCCN)c1 | CCc1cc[c]c(C(=O)OCCN)c1 + [H] | 113.4
- isopropyl: CCc1cccc(C(=O)OCC(C)C)c1 | CCc1cc[c]c(C(=O)OCC(C)C)c1 + [H] | 113.8
- vinyl: C=CCOC(=O)c1cccc(CC)c1 | C=CCOC(=O)c1[c]ccc(CC)c1 + [H] | 113.8
- ethyl: CCCOC(=O)c1cccc(CC)c1 | CCCOC(=O)c1[c]ccc(CC)c1 + [H] | 113.8
- dimethylamino: CCc1cccc(C(=O)OCN(C)C)c1 | CCc1cc[c]c(C(=O)OCN(C)C)c1 + [H] | 113.9
- H: CCc1cccc(C(=O)OC)c1 | CCc1cc[c]c(C(=O)OC)c1 + [H] | 113.9
- amino: CCc1cccc(C(=O)OCN)c1 | CCc1cc[c]c(C(=O)OCN)c1 + [H] | 113.9
- hydroxymethyl: CCc1cccc(C(=O)OCCO)c1 | CCc1cc[c]c(C(=O)OCCO)c1 + [H] | 114.0
- carboxy: CCc1cccc(C(=O)OCC(=O)O)c1 | CCc1cc[c]c(C(=O)OCC(=O)O)c1 + [H] | 114.0
- nitro: CCc1cccc(C(=O)OC[N+](=O)[O-])c1 | CCc1cc[c]c(C(=O)OC[N+](=O)[O-])c1 + [H] | 114.0
- formyl: CCc1cccc(C(=O)OCC=O)c1 | CCc1cc[c]c(C(=O)OCC=O)c1 + [H] | 114.1
- hydroxy: CCc1cccc(C(=O)OCO)c1 | CCc1cc[c]c(C(=O)OCO)c1 + [H] | 114.1
- cyano: CCc1cccc(C(=O)OCC#N)c1 | CCc1cc[c]c(C(=O)OCC#N)c1 + [H] | 114.2
- trifluoromethyl: CCc1cccc(C(=O)OCC(F)(F)F)c1 | CCc1cc[c]c(C(=O)OCC(F)(F)F)c1 + [H] | 114.3
- acetamido: CCc1cccc(C(=O)OCNC(C)=O)c1 | CCc1cc[c]c(C(=O)OCNC(C)=O)c1 + [H] | 114.3
- acetoxy: CCc1cccc(C(=O)OCOC(C)=O)c1 | CCc1cc[c]c(C(=O)OCOC(C)=O)c1 + [H] | 114.3
- methoxy: CCc1cccc(C(=O)OCOC)c1 | CCc1cc[c]c(C(=O)OCOC)c1 + [H] | 114.4
- methylsulfonyl: CCc1cccc(C(=O)OCS(C)(=O)=O)c1 | CCc1cc[c]c(C(=O)OCS(C)(=O)=O)c1 + [H] | 114.5
- methylthio: CCc1cccc(C(=O)OCSC)c1 | CCc1cc[c]c(C(=O)OCSC)c1 + [H] | 114.5

- 2-furyl: O=C(O)N(CO)c1ccco1 | O=[C]O + OC[N]c1ccco1 | 76.7
- cyano: N#CN(CO)C(=O)O | N#C[N]CO + O=[C]O | 86.5
- phenyl: O=C(O)N(CO)c1ccccc1 | O=[C]O + OC[N]c1ccccc1 | 87.5
- dimethylphosphino: CP(C)N(CO)C(=O)O | CP(C)[N]CO + O=[C]O | 91.4
- nitro: O=C(O)N(CO)[N+](=O)[O-] | O=[C]O + O=[N+]([O-])[N]CO | 91.7
- difluoromethyl: O=C(O)N(CO)C(F)F | O=[C]O + OC[N]C(F)F | 100.4
- H: O=C(O)NCO | O=[C]O + [NH]CO | 102.7

- hydroxymethyl: CS(=O)(=O)COCCO | CS(=O)(=O)[CH]OCCO + [H] | 94.8
- amino: CS(=O)(=O)COCN | CS(=O)(=O)[CH]OCN + [H] | 95.5
- ethyl: CCCOCS(C)(=O)=O | CCCO[CH]S(C)(=O)=O + [H] | 95.5
- acetyl: CC(=O)COCS(C)(=O)=O | CC(=O)CO[CH]S(C)(=O)=O + [H] | 95.8
- tert-butyl: CC(C)(C)COCS(C)(=O)=O | CC(C)(C)CO[CH]S(C)(=O)=O + [H] | 96.1
- nitro: CS(=O)(=O)COC[N+](=O)[O-] | CS(=O)(=O)[CH]OC[N+](=O)[O-] + [H] | 96.2
- methyl: CCOCS(C)(=O)=O | CCO[CH]S(C)(=O)=O + [H] | 96.2
- formyl: CS(=O)(=O)COCC=O | CS(=O)(=O)[CH]OCC=O + [H] | 96.2
- isopropyl: CC(C)COCS(C)(=O)=O | CC(C)CO[CH]S(C)(=O)=O + [H] | 96.2
- methoxycarbonyl: COC(=O)COCS(C)(=O)=O | COC(=O)CO[CH]S(C)(=O)=O + [H] | 96.4
- hydroxy: CS(=O)(=O)COCO | CS(=O)(=O)[CH]OCO + [H] | 96.5
- methoxy: COCOCS(C)(=O)=O | COCO[CH]S(C)(=O)=O + [H] | 96.5
- methylthio: CSCOCS(C)(=O)=O | CSCO[CH]S(C)(=O)=O + [H] | 96.6
- cyclopropyl: CS(=O)(=O)COCC1CC1 | CS(=O)(=O)[CH]OCC1CC1 + [H] | 96.6
- mercapto: CS(=O)(=O)COCS | CS(=O)(=O)[CH]OCS + [H] | 97.6
- ethynyl: C#CCOCS(C)(=O)=O | C#CCO[CH]S(C)(=O)=O + [H] | 98.4
- fluoro: CS(=O)(=O)COCF | CS(=O)(=O)[CH]OCF + [H] | 98.8
- bromo: CS(=O)(=O)COCBr | CS(=O)(=O)[CH]OCBr + [H] | 98.8
- chloro: CS(=O)(=O)COCCl | CS(=O)(=O)[CH]OCCl + [H] | 98.9
- cyano: CS(=O)(=O)COCC#N | CS(=O)(=O)[CH]OCC#N + [H] | 99.2